# Calculated geometry and vibrations (isolated molecules, Å, at the energy minimum)

## N#CC[C@H](CN)CC=O, C6H10N2O

Frequencies (harmonic, cm-1): 46, 76, 126, 152, 166, 187, 237, 267, 329, 373, 404, 469, 603, 694, 735, 820, 855, 878, 931, 940, 998, 1029, 1086, 1115, 1128, 1195, 1225, 1267, 1300, 1328, 1356, 1382, 1407, 1422, 1434, 1458, 1479, 1516, 1663, 1779, 2290, 2940, 2990, 3018, 3044, 3056, 3072, 3085, 3136, 3513, 3602
Zero-point energy: 416 kJ/mol
Entropy at 298.15 K (vibrations below 60 cm^-1 counted as 60): 412.5 J/(mol K)
Rotational constants (GHz): 1.892, 1.231, 0.907

19
C6H10N2O
H -2.2327 -1.8038 1.6872
C 1.7906 1.7795 -0.5465
N -1.1338 -0.6672 -2.8049
C 0.3822 1.3944 -0.1886
C -0.4016 -0.8696 -1.9325
H -0.7674 -1.6371 2.3671
C -1.1541 -0.2389 0.9233
H -0.2518 1.5815 -1.0619
O 2.7536 1.0685 -0.3865
C 0.2276 -0.0331 0.3114
H 0.3352 -2.0628 -0.3971
C 0.4980 -1.0631 -0.7952
H -1.9089 -0.1369 0.1409
N -1.2683 -1.5784 1.4905
H 1.5264 -0.9852 -1.1415
H 0.9824 -0.2105 1.0818
H 0.0484 2.1098 0.5709
H -1.3365 0.5607 1.6505
H 1.9106 2.7923 -0.9688

## N#CCC[C@H](CC=O)C(F)F, C7H9F2NO

Frequencies (harmonic, cm-1): 58, 78, 92, 109, 150, 161, 197, 228, 248, 296, 343, 371, 460, 532, 581, 651, 704, 755, 824, 871, 904, 964, 984, 1006, 1048, 1111, 1116, 1158, 1184, 1205, 1256, 1292, 1315, 1335, 1378, 1394, 1399, 1414, 1425, 1434, 1463, 1475, 1501, 1774, 2295, 2972, 3042, 3045, 3058, 3068, 3091, 3092, 3099, 3120
Zero-point energy: 407 kJ/mol
Entropy at 298.15 K (vibrations below 60 cm^-1 counted as 60): 442.4 J/(mol K)
Rotational constants (GHz): 1.665, 0.739, 0.624

20
C7H9F2NO
O -2.0163 0.6672 1.3488
H -0.3329 1.5173 -0.1590
H 0.4247 0.6885 2.1302
C 1.0372 -0.1026 1.6985
H 1.9900 -0.1184 2.2261
C 0.3752 -1.3821 1.9534
C 1.2785 0.1478 0.2045
H 1.2800 1.6266 -2.0497
F 0.8682 -0.2224 -2.6464
H 1.7056 -0.7481 -0.2482
C -2.0476 -0.2608 0.5754
H -2.8144 -1.0455 0.6726
H -1.7109 -0.3159 -1.4846
H -0.7417 -1.4584 -0.5917
C 0.0422 0.5832 -0.5842
H 2.0304 0.9351 0.1262
C -1.1007 -0.4281 -0.5834
C 0.4643 0.9056 -1.9977
F -0.5812 1.4103 -2.7043
N -0.1506 -2.3993 2.1134

## N#CCC[C@H](CC=O)c1ccccc1, C12H13NO

Frequencies (harmonic, cm-1): 33, 41, 52, 73, 106, 143, 153, 208, 229, 250, 300, 368, 392, 410, 436, 536, 548, 588, 627, 695, 707, 716, 772, 781, 846, 859, 880, 918, 935, 988, 1002, 1007, 1016, 1020, 1046, 1061, 1090, 1110, 1119, 1173, 1200, 1202, 1216, 1230, 1257, 1311, 1324, 1352, 1366, 1379, 1394, 1408, 1419, 1453, 1478, 1490, 1493, 1534, 1633, 1653, 1783, 2296, 2927, 3016, 3040, 3054, 3064, 3067, 3090, 3115, 3160, 3182, 3188, 3198, 3208
Zero-point energy: 583 kJ/mol
Entropy at 298.15 K (vibrations below 60 cm^-1 counted as 60): 484.7 J/(mol K)
Rotational constants (GHz): 0.738, 0.605, 0.453

27
C12H13NO
C -0.1846 -0.7396 -0.7343
H -1.7607 1.5678 -0.4271
H 2.5006 2.7277 0.8571
O 2.4178 -1.8335 -0.9681
H -0.2571 -2.5095 0.5353
C -1.6851 -0.5297 -0.9559
H 1.8176 -3.5940 -0.2171
C 1.7572 1.9787 1.0904
C 0.3409 0.1554 0.3662
H -2.2393 -0.8336 -0.0655
H -3.1220 1.0294 -1.4059
C 1.2958 1.1309 0.0885
H -2.0197 -1.1650 -1.7779
C 1.2687 1.8609 2.3862
H 0.3384 -0.4708 -1.6544
H -0.4232 -2.8538 -1.1675
C -1.3711 1.4118 -2.4626
N -0.8185 1.7665 -3.4144
H 1.6274 2.5191 3.1646
C -0.1432 0.0448 1.6714
H -0.0686 0.7889 3.6808
H -0.8886 -0.7039 1.9122
C 1.5617 -2.5712 -0.5472
C 0.1031 -2.2102 -0.4532
H 1.6840 1.2183 -0.9174
C -2.0477 0.9255 -1.2599
C 0.3163 0.8892 2.6755

## N#Cc1ccc([C@H](CC=O)CC(=O)O)cc1, C12H11NO3

Frequencies (harmonic, cm-1): 31, 34, 53, 64, 76, 113, 139, 146, 190, 201, 216, 267, 310, 386, 407, 441, 488, 514, 529, 552, 573, 623, 651, 658, 681, 714, 749, 767, 831, 849, 856, 897, 921, 975, 978, 988, 992, 1040, 1088, 1126, 1132, 1165, 1199, 1212, 1221, 1226, 1251, 1293, 1311, 1327, 1344, 1368, 1399, 1418, 1428, 1447, 1456, 1466, 1548, 1611, 1660, 1780, 1816, 2281, 2934, 3023, 3057, 3058, 3086, 3108, 3178, 3197, 3208, 3213, 3767
Zero-point energy: 546 kJ/mol
Entropy at 298.15 K (vibrations below 60 cm^-1 counted as 60): 521.5 J/(mol K)
Rotational constants (GHz): 0.861, 0.295, 0.249

27
C12H11NO3
C -0.4419 0.1788 -0.2038
H -2.3688 -0.2012 -2.9795
O 3.1272 -1.8620 -0.5064
H 1.8458 -1.3889 1.8496
N -2.0955 2.8964 -4.5530
C 1.5115 -0.9119 0.9265
H -1.3154 0.5662 2.2732
C -1.7387 2.3091 -3.6207
H 2.1113 -0.0115 0.7890
C -0.2928 0.1768 2.2971
C 0.0207 -0.5877 1.0139
H -0.1196 3.2144 -1.7095
C 1.8182 -1.8737 -0.1882
H -0.5172 -1.5351 1.0445
O 0.1152 -1.8170 3.5772
H 3.2455 -2.5251 -1.1983
H 0.3479 1.0565 2.4182
C -0.4442 2.1974 -1.5441
O 1.0223 -2.5936 -0.7315
H -1.5926 -1.4476 -0.9875
C -1.2862 -0.4221 -1.1366
C -1.2967 1.5849 -2.4642
H -0.3814 -0.1010 4.4897
C -0.1728 -0.6453 3.5518
H 0.6380 1.9795 0.2786
C -0.0238 1.4932 -0.4261
C -1.7159 0.2704 -2.2599